A distorted molecule: calculated positions (pm) and forces (nN, ±0.014); atoms in the order of the SMILES, hydrogens last

**CC(=O)NNC(=S)Nc1ccccc1**

Energy above the relaxed shape: 108 zJ

| atom | x (pm) | y (pm) | z (pm) | Fx (nN) | Fy (nN) | Fz (nN) |
| --- | --- | --- | --- | --- | --- | --- |
| C1 | 90.1 | 300.0 | 302.6 | -0.056 | 0.124 | -0.062 |
| C2 | 73.0 | 188.8 | 203.3 | -0.451 | -0.342 | 0.001 |
| O3 | 155.8 | 157.7 | 120.6 | 0.223 | 0.019 | -0.020 |
| N4 | -46.8 | 119.4 | 215.3 | 1.203 | -2.276 | -1.240 |
| N5 | -78.5 | 33.5 | 104.9 | -9.432 | 16.856 | 1.992 |
| C6 | -131.5 | 107.0 | -5.8 | 1.467 | -2.889 | 0.984 |
| S7 | -196.7 | 259.5 | -1.3 | 0.282 | -0.639 | 0.442 |
| N8 | -129.8 | 32.9 | -119.1 | -0.239 | 0.348 | -0.258 |
| C9 | -54.7 | -84.8 | -143.9 | 0.053 | 0.014 | 0.009 |
| C10 | -116.4 | -191.4 | -208.7 | 0.002 | -0.039 | -0.026 |
| C11 | -43.5 | -306.0 | -238.2 | 0.026 | -0.007 | 0.023 |
| C12 | 90.2 | -315.3 | -201.0 | -0.048 | -0.005 | -0.006 |
| C13 | 151.2 | -208.6 | -135.9 | 0.043 | 0.006 | -0.019 |
| C14 | 80.1 | -92.4 | -108.4 | -0.026 | -0.013 | -0.074 |
| H15 | 32.2 | 283.5 | 393.1 | 0.003 | -0.007 | 0.009 |
| H16 | 55.7 | 392.1 | 255.4 | 0.017 | 0.016 | 0.030 |
| H17 | 195.4 | 310.3 | 326.7 | -0.022 | -0.013 | -0.001 |
| H18 | -124.4 | 170.3 | 255.0 | -0.293 | -0.457 | -0.456 |
| H19 | -31.8 | -41.1 | 95.4 | 7.274 | -10.685 | -1.241 |
| H20 | -181.0 | 74.1 | -195.3 | 0.016 | -0.042 | -0.101 |
| H21 | -221.0 | -184.2 | -235.1 | -0.012 | 0.005 | -0.004 |
| H22 | -91.7 | -388.3 | -289.0 | 0.009 | 0.009 | 0.005 |
| H23 | 146.5 | -404.8 | -222.9 | -0.007 | 0.000 | -0.005 |
| H24 | 255.5 | -214.5 | -108.1 | -0.032 | 0.001 | -0.003 |
| H25 | 128.3 | -8.0 | -60.7 | 0.002 | 0.015 | 0.018 |